**Computed geometry (gas phase, Å, at the energy minimum)**

**O=C(Nc1cc[nH]c1)N[C@@H]1CNCC[C@H]2C[C@@H]3OCC[C@H]3[C@@H]21, C16H24N4O2**

Rotational constants (GHz): 0.408, 0.174, 0.140

46
O=C(Nc1cc[nH]c1)N[C@@H]1CNCC[C@H]2C[C@@H]3OCC[C@H]3[C@@H]21 C16H24N4O2
C 1.593 4.379 -2.345
C -0.268 -1.432 0.836
H -1.738 -3.316 -1.490
H 0.880 -3.953 -1.309
C -1.542 -0.670 0.531
C -2.537 -0.056 1.492
H -0.287 6.513 -0.931
H 2.965 -0.739 1.867
H 2.446 -4.414 0.346
H 2.023 1.881 -1.590
H 1.877 -1.939 2.581
N 1.421 2.342 -0.933
H -2.306 0.970 1.766
C 0.248 4.513 -0.528
N 0.241 5.709 -1.208
C -3.836 -0.161 0.645
C 0.938 -0.572 1.227
C 1.780 -3.597 0.623
H -2.622 -0.657 2.399
C 2.135 -1.412 1.652
N 1.344 0.325 0.167
H -1.323 0.060 -0.256
C 0.576 -3.593 -0.324
H -4.099 0.791 0.187
H -4.681 -0.509 1.241
O 0.146 2.098 0.938
H 2.275 4.006 -3.090
C -2.386 -1.743 -0.102
H -0.318 4.350 0.366
H 1.436 -3.804 1.644
H -0.461 -2.130 1.661
H -0.159 -4.309 0.056
H 3.526 -2.568 0.746
C 0.915 1.621 0.117
C 1.047 5.639 -2.304
C -0.079 -2.229 -0.495
H 1.172 6.476 -2.965
C -1.485 -2.302 -1.182
H 1.993 -0.034 -0.511
H 0.572 -1.631 -1.133
H -1.528 -1.656 -2.060
O -3.597 -1.099 -0.431
N 2.552 -2.348 0.609
C 1.085 3.670 -1.222
H -2.580 -2.528 0.647
H 0.645 0.060 2.067

**CP(C)[C@@H](c1ccccc1)C(F)(F)F, C10H12F3P**

Rotational constants (GHz): 0.862, 0.496, 0.387

26
CP(C)[C@@H](c1ccccc1)C(F)(F)F C10H12F3P
F -3.006 -0.353 -0.140
H -0.304 -3.838 -0.428
C 2.026 -1.047 0.550
H 2.250 0.000 0.357
C -0.454 1.548 1.123
C 0.489 -3.315 0.099
C -0.058 1.391 -1.243
H -0.213 3.492 1.993
C -0.403 0.777 -0.037
C -1.985 -1.053 -0.651
F -1.966 -0.817 -1.966
H 0.486 3.216 -2.222
H -0.005 0.803 -2.149
C -0.681 -0.705 0.035
C 0.168 3.514 -0.120
C -0.170 2.908 1.084
H 0.233 -3.246 1.157
H 1.407 -3.893 -0.004
P 0.781 -1.663 -0.650
H 0.388 4.572 -0.154
C 0.222 2.752 -1.282
H -0.720 1.080 2.062
H 1.690 -1.158 1.583
H -0.823 -0.990 1.081
H 2.940 -1.624 0.414
F -2.292 -2.351 -0.492

**CSc1cccc(NC(=O)COC(C)=O)c1, C11H13NO3S**

Rotational constants (GHz): 1.096, 0.191, 0.164

29
CSc1cccc(NC(=O)COC(C)=O)c1 C11H13NO3S
H -2.361 -0.147 2.399
H -4.309 2.613 -0.104
H 1.614 -1.503 0.471
H 3.119 -1.390 -3.559
C 3.502 -3.125 0.545
C 2.416 -1.053 -2.810
C -1.652 0.608 2.065
C -0.513 -0.086 1.343
C 0.532 0.311 -2.175
C -3.965 3.152 0.777
H -1.253 1.110 2.943
H 4.266 -3.859 0.789
C 0.606 -0.195 -0.879
N -0.339 0.280 0.048
C -3.358 2.191 1.752
H 2.520 -3.561 0.712
O 0.150 -0.904 1.953
C 1.584 -1.130 -0.537
H -3.215 3.872 0.455
C 1.440 -0.123 -3.132
C 2.487 -1.557 -1.508
H -0.988 0.971 -0.290
H -4.796 3.663 1.247
H 3.635 -2.248 1.174
O -3.730 1.987 2.874
O -2.298 1.549 1.203
S 3.755 -2.730 -1.189
H 1.382 0.267 -4.138
H -0.230 1.036 -2.430

**C[C@@H](c1ccno1)[C@@]12C[C@@](O)(F)O[C@@H]1O[C@H](S(C)(=O)=O)N2, C11H15FN2O6S**

Rotational constants (GHz): 0.436, 0.252, 0.197

36
C[C@@H](c1ccno1)[C@@]12C[C@@](O)(F)O[C@@H]1O[C@H](S(C)(=O)=O)N2 C11H15FN2O6S
C 2.322 -0.326 -2.607
C -0.021 -0.713 0.070
O 0.033 -0.751 3.656
O 0.950 0.404 1.944
H -1.364 -0.100 -1.377
O 0.309 1.632 0.113
C -0.250 -1.534 1.343
C -0.359 -2.635 -1.565
H 1.483 -2.035 -0.635
H -0.679 -3.276 -0.747
F 1.747 -1.578 2.604
H -1.463 2.040 -0.830
O 0.153 -0.162 -2.997
H 3.271 -0.595 -2.182
H 1.916 0.425 0.132
H -0.772 -0.228 3.537
H 2.753 1.016 -4.372
H 0.065 -2.570 1.244
C 0.593 -0.861 2.425
C -1.062 1.375 -0.067
C 2.058 0.499 -3.732
N 0.781 0.610 -3.978
C 0.908 0.441 0.541
C 0.600 -1.554 -1.062
S -2.036 1.806 1.444
C 1.088 -0.705 -2.190
H -1.246 -2.198 -2.020
H -1.751 3.505 2.970
C -1.132 3.143 2.152
H 0.131 -3.251 -2.316
H -1.002 3.918 1.402
O -2.014 0.712 2.382
H -0.178 2.770 2.509
N -1.235 -0.006 -0.380
O -3.301 2.282 0.967
H -1.297 -1.500 1.622

**C=C[C@@H](S/C=C/OC(F)(F)F)B(O)O, C6H8BF3O3S**

Rotational constants (GHz): 1.491, 0.229, 0.210

22
C=C[C@@H](S/C=C/OC(F)(F)F)B(O)O C6H8BF3O3S
C 1.356 -0.278 0.736
C 0.653 1.214 3.856
B -0.291 -1.388 -2.888
H 0.663 0.282 -1.862
H -2.286 1.927 -0.389
C -0.085 -0.475 -1.601
F -0.536 1.726 3.541
F 1.334 2.106 4.542
H 2.234 0.269 0.418
O -1.404 -1.204 -3.639
C 0.796 -0.033 1.915
O 1.374 0.895 2.760
H -1.417 -1.784 -4.404
C -1.378 1.486 -0.771
O 0.625 -2.319 -3.270
H -2.176 -0.445 -0.929
H -0.525 2.139 -0.908
F 0.428 0.154 4.633
H 1.344 -2.407 -2.639
S 0.692 -1.518 -0.303
C -1.311 0.190 -1.078
H -0.088 -0.537 2.279